**Calculated geometry of COc1cc(C(=O)N[C@@H]2CN[C@H]3COCC[C@@H]3C2)ccn1, C15H21N3O3 (isolated molecules, Å, at the energy minimum)**

Rotational constants (GHz): 0.831, 0.106, 0.102

42
COc1cc(C(=O)N[C@@H]2CN[C@H]3COCC[C@@H]3C2)ccn1
H -0.3958 0.1414 -3.0341
H 0.7550 -0.1813 3.3903
C -1.0901 -1.1519 -4.5946
N -0.7621 -0.3187 -0.4070
H -1.6318 -3.8415 -1.9776
H -0.5210 -1.3378 -7.1818
C -1.2015 1.3402 1.3130
H -0.8466 2.1128 0.6216
H -2.1876 -0.7780 -6.9842
N -0.9466 1.8115 2.6668
H -2.1144 -4.2088 -4.4026
H 2.3611 0.5262 5.2222
C 1.2086 0.5584 2.7155
H -0.9077 0.3894 -7.4180
H 1.4488 -0.8704 1.0993
C 0.9881 0.1018 1.2811
C 2.7789 1.2534 4.5132
C -0.7277 -1.6004 -0.8429
H 1.4484 0.8220 0.5959
O -0.8692 -0.1777 -5.4950
H 0.2555 1.6522 5.0758
C -1.4834 -3.0612 -2.7076
H -1.0283 0.4087 -1.0465
H -0.9390 -0.7771 1.5888
C -1.7400 -3.2585 -4.0471
C 0.7158 2.3612 4.3709
O 2.0960 2.4889 4.6483
C -0.8007 -0.8348 -3.2587
N -1.5502 -2.3205 -4.9935
H 3.1648 1.4044 2.4108
C 2.6744 0.7103 3.0984
C -1.1424 -0.5073 -6.8555
H 0.2685 3.3403 4.5244
C -0.5060 0.0203 0.9802
H -2.2776 1.2403 1.1679
H -1.3857 1.1783 3.3267
H 3.1921 -0.2488 3.0276
C -1.0092 -1.8084 -2.3025
H 0.9084 2.6314 2.2721
H 3.8116 1.4497 4.7921
O -0.4943 -2.5424 -0.1032
C 0.4825 1.8822 2.9496